## Deprotonation enthalpies (calculated, isolated molecules, 298.15 K, machine-learned potential, ±2 kJ/mol)

### O=C(O)c1ccc(CO)nc1

| ion formed | atom | deprotonation enthalpy (kJ/mol) |
| --- | --- | --- |
| O=C([O-])c1ccc(CO)nc1 | O | 1390 |
| O=C(O)c1ccc(C[O-])nc1 | O | 1522 |

### O=C(O)c1ccc(Cc2ccccc2)cn1

| ion formed | atom | deprotonation enthalpy (kJ/mol) |
| --- | --- | --- |
| O=C([O-])c1ccc(Cc2ccccc2)cn1 | O | 1442 |

### O=C(O)c1ccc(Cl)cn1

| ion formed | atom | deprotonation enthalpy (kJ/mol) |
| --- | --- | --- |
| O=C([O-])c1ccc(Cl)cn1 | O | 1422 |

### O=C(O)c1ccc(F)cn1

| ion formed | atom | deprotonation enthalpy (kJ/mol) |
| --- | --- | --- |
| O=C([O-])c1ccc(F)cn1 | O | 1428 |

### O=C(O)c1ccc(O)cn1

| ion formed | atom | deprotonation enthalpy (kJ/mol) |
| --- | --- | --- |
| O=C(O)c1ccc([O-])cn1 | O | 1363 |
| O=C([O-])c1ccc(O)cn1 | O | 1443 |

### O=C(O)c1ccc([N+](=O)[O-])cn1

| ion formed | atom | deprotonation enthalpy (kJ/mol) |
| --- | --- | --- |
| O=C([O-])c1ccc([N+](=O)[O-])cn1 | O | 1393 |

### O=C(O)c1ccc([N+](=O)[O-])nc1

| ion formed | atom | deprotonation enthalpy (kJ/mol) |
| --- | --- | --- |
| O=C([O-])c1ccc([N+](=O)[O-])nc1 | O | 1358 |

### O=Cc1ccc(C(=O)O)cn1

| ion formed | atom | deprotonation enthalpy (kJ/mol) |
| --- | --- | --- |
| O=Cc1ccc(C(=O)[O-])cn1 | O | 1376 |

### O=Cc1ccc(CO)cn1

| ion formed | atom | deprotonation enthalpy (kJ/mol) |
| --- | --- | --- |
| O=Cc1ccc(C[O-])cn1 | O | 1496 |